Conformers (calculated, gas phase, atoms numbered as in the SMILES, hydrogens last, from a machine-learned potential, ±0.4 kJ/mol)

**C=C(CO/C=C\[Si](C)(C)C)c1ccc(C#N)cc1**

conformer: shape | ΔE (kJ/mol)
1: C1-C2-C3-O4 -125°; C2-C3-O4-C5 70°; C3-O4-C5-C6 -163°; C5-C6-Si7-C8 -175°; C1-C2-C11-C12 41° | 0.00
2: C1-C2-C3-O4 129°; C2-C3-O4-C5 166°; C3-O4-C5-C6 -177°; C5-C6-Si7-C8 60°; C1-C2-C11-C12 148° | 3.10
3: C1-C2-C3-O4 103°; C2-C3-O4-C5 166°; C3-O4-C5-C6 -179°; C5-C6-Si7-C8 178°; C1-C2-C11-C12 -152° | 4.87
4: C1-C2-C3-O4 103°; C2-C3-O4-C5 174°; C3-O4-C5-C6 177°; C5-C6-Si7-C8 61°; C1-C2-C11-C12 26° | 4.91

**C[C@@H](CBr)C1CC1**

1: C1-C2-C3-Br4 -65°; C1-C2-C5-C6 84° | 0.00
2: C1-C2-C3-Br4 63°; C1-C2-C5-C6 84° | 0.57
3: C1-C2-C3-Br4 -171°; C1-C2-C5-C6 78° | 3.75
4: C1-C2-C3-Br4 -66°; C1-C2-C5-C6 -48° | 6.55
5: C1-C2-C3-Br4 -172°; C1-C2-C5-C6 -47° | 7.13

**O=C(Oc1cnncc1F)C1CCC1**

1: O1-C2-O3-C4 -4°; C2-O3-C4-C5 119°; O1-C2-C11-C12 84° | 0.00
2: O1-C2-O3-C4 1°; C2-O3-C4-C5 -119°; O1-C2-C11-C12 -7° | 2.65
3: O1-C2-O3-C4 6°; C2-O3-C4-C5 -120°; O1-C2-C11-C12 136° | 3.24
4: O1-C2-O3-C4 1°; C2-O3-C4-C5 57°; O1-C2-C11-C12 -55° | 4.17
5: O1-C2-O3-C4 0°; C2-O3-C4-C5 -55°; O1-C2-C11-C12 135° | 5.99

**COC(=O)/C(=C\CF)C1CC1**

1: C1-O2-C3-O4 0°; O2-C3-C5-C6 -178°; C5-C6-C7-F8 -179°; C3-C5-C9-C10 86° | 0.00
2: C1-O2-C3-O4 0°; O2-C3-C5-C6 4°; C5-C6-C7-F8 -180°; C3-C5-C9-C10 89° | 5.46
3: C1-O2-C3-O4 6°; O2-C3-C5-C6 47°; C5-C6-C7-F8 46°; C3-C5-C9-C10 85° | 15.90

**C[Si](C)(C)NC(=S)NCCO**

1: C1-Si2-N5-C6 -179°; Si2-N5-C6-S7 -3°; N5-C6-N8-C9 -177°; C6-N8-C9-C10 91°; N8-C9-C10-O11 -53° | 0.00
2: C1-Si2-N5-C6 63°; Si2-N5-C6-S7 0°; N5-C6-N8-C9 -172°; C6-N8-C9-C10 86°; N8-C9-C10-O11 62° | 0.05
3: C1-Si2-N5-C6 65°; Si2-N5-C6-S7 -3°; N5-C6-N8-C9 -23°; C6-N8-C9-C10 97°; N8-C9-C10-O11 -74°; hydrogen bond N5-H···O11 2.00 Å | 1.68
4: C1-Si2-N5-C6 180°; Si2-N5-C6-S7 1°; N5-C6-N8-C9 174°; C6-N8-C9-C10 171°; N8-C9-C10-O11 55° | 2.02

**NC(=O)[C@@H](N)c1ccccc1**

1: H12-N1-C2-O3 177°; N1-C2-C4-N5 -23°; C2-C4-N5-H15 171°; C2-C4-C6-C7 80° | 0.00
2: H12-N1-C2-O3 -168°; N1-C2-C4-N5 -153°; C2-C4-N5-H15 -155°; C2-C4-C6-C7 95° | 1.50
3: H12-N1-C2-O3 -7°; N1-C2-C4-N5 12°; C2-C4-N5-H15 84°; C2-C4-C6-C7 137° | 5.52
4: H12-N1-C2-O3 -12°; N1-C2-C4-N5 157°; C2-C4-N5-H15 146°; C2-C4-C6-C7 120°; hydrogen bond N5-H···O3 2.16 Å | 6.06